## Computed conformers (gas phase, atoms numbered as in the SMILES, hydrogens last, from a machine-learned potential, ±0.1 kcal/mol)

### CC(=O)OCNCC(=O)O

conformer: shape | ΔE (kcal/mol)
1: C1-C2-O4-C5 180°; C2-O4-C5-N6 71°; O4-C5-N6-C7 60°; C5-N6-C7-C8 91°; N6-C7-C8-O9 -165°; hydrogen bond O10-H···N6 1.97 Å | 0.00
2: C1-C2-O4-C5 -180°; C2-O4-C5-N6 -177°; O4-C5-N6-C7 62°; C5-N6-C7-C8 -165°; N6-C7-C8-O9 18° | 1.02
3: C1-C2-O4-C5 -179°; C2-O4-C5-N6 -179°; O4-C5-N6-C7 -56°; C5-N6-C7-C8 90°; N6-C7-C8-O9 24° | 1.11
4: C1-C2-O4-C5 176°; C2-O4-C5-N6 -111°; O4-C5-N6-C7 57°; C5-N6-C7-C8 -78°; N6-C7-C8-O9 132° | 1.28
5: C1-C2-O4-C5 180°; C2-O4-C5-N6 -179°; O4-C5-N6-C7 62°; C5-N6-C7-C8 75°; N6-C7-C8-O9 -4° | 2.62

### CC(=O)OCNCC1CC1

1: C1-C2-O4-C5 -179°; C2-O4-C5-N6 72°; O4-C5-N6-C7 58°; C5-N6-C7-C8 178°; N6-C7-C8-C9 153° | 0.00
2: C1-C2-O4-C5 180°; C2-O4-C5-N6 177°; O4-C5-N6-C7 -63°; C5-N6-C7-C8 -180°; N6-C7-C8-C9 -85° | 1.55
3: C1-C2-O4-C5 179°; C2-O4-C5-N6 180°; O4-C5-N6-C7 -65°; C5-N6-C7-C8 85°; N6-C7-C8-C9 150° | 2.48
4: C1-C2-O4-C5 179°; C2-O4-C5-N6 -176°; O4-C5-N6-C7 58°; C5-N6-C7-C8 57°; N6-C7-C8-C9 143° | 3.04
5: C1-C2-O4-C5 179°; C2-O4-C5-N6 179°; O4-C5-N6-C7 -61°; C5-N6-C7-C8 -163°; N6-C7-C8-C9 43° | 3.07

### CC(=O)OCNCC=O

1: C1-C2-O4-C5 -174°; C2-O4-C5-N6 85°; O4-C5-N6-C7 -76°; C5-N6-C7-C8 87°; N6-C7-C8-O9 9° | 0.00
2: C1-C2-O4-C5 -179°; C2-O4-C5-N6 73°; O4-C5-N6-C7 58°; C5-N6-C7-C8 -71°; N6-C7-C8-O9 147° | 1.33
3: C1-C2-O4-C5 180°; C2-O4-C5-N6 -72°; O4-C5-N6-C7 -58°; C5-N6-C7-C8 -71°; N6-C7-C8-O9 5° | 1.70
4: C1-C2-O4-C5 -179°; C2-O4-C5-N6 -177°; O4-C5-N6-C7 63°; C5-N6-C7-C8 -159°; N6-C7-C8-O9 10° | 1.84
5: C1-C2-O4-C5 -180°; C2-O4-C5-N6 179°; O4-C5-N6-C7 58°; C5-N6-C7-C8 -100°; N6-C7-C8-O9 -9° | 2.42